Enthalpies of homolysis, calculated (isolated molecules, 298.15 K, from a machine-learned potential, ±2 kJ/mol):

CSC1([N+](=O)[O-])CCCO1:

bond	radicals formed	enthalpy of homolysis (kJ/mol)
C-H	CSC1([N+](=O)[O-])[CH]CCO1 + hydrogen atom ([H])	413.7
C-H	CSC1([N+](=O)[O-])C[CH]CO1 + hydrogen atom ([H])	412.5
C-H	CSC1([N+](=O)[O-])CC[CH]O1 + hydrogen atom ([H])	403.7
C-H	[CH2]SC1([N+](=O)[O-])CCCO1 + hydrogen atom ([H])	401.7
C-S	methyl radical ([CH3]) + O=[N+]([O-])C1([S])CCCO1	322.8
C-S	C[S] + O=[N+]([O-])[C]1CCCO1	268.2
C-N	CS[C]1CCCO1 + O=[N+][O-]	225.2

CSC12CCC1CC(C)(C#N)OC2:

bond	radicals formed	enthalpy of homolysis (kJ/mol)
C-C	CSC12CCC1C[C](C)OC2 + [C]#N	479.8
C-H	[CH2]C1(C#N)CC2CCC2(SC)CO1 + hydrogen atom ([H])	436.4
C-H	CSC12C[CH]C1CC(C)(C#N)OC2 + hydrogen atom ([H])	427.5
C-H	CSC12[CH]CC1CC(C)(C#N)OC2 + hydrogen atom ([H])	422.5
C-H	CSC12CCC1[CH]C(C)(C#N)OC2 + hydrogen atom ([H])	413.5
C-H	CSC12CC[C]1CC(C)(C#N)OC2 + hydrogen atom ([H])	412.4
C-H	CSC12[CH]OC(C)(C#N)CC1CC2 + hydrogen atom ([H])	396.8
C-H	[CH2]SC12CCC1CC(C)(C#N)OC2 + hydrogen atom ([H])	395.5
C-C	CSC12CCC1C[C](C#N)OC2 + methyl radical ([CH3])	340.3
C-S	C[S] + CC1(C#N)CC2CC[C]2CO1	317.3
C-S	methyl radical ([CH3]) + CC1(C#N)CC2CCC2([S])CO1	312.3

CSC12CCC1CCC(C(N)=O)C2:

bond	radicals formed	enthalpy of homolysis (kJ/mol)
N-H	CSC12CCC1CCC(C([NH])=O)C2 + hydrogen atom ([H])	468.6
C-H	CSC12[CH]CC1CCC(C(N)=O)C2 + hydrogen atom ([H])	423.9
C-H	CSC12C[CH]C1CCC(C(N)=O)C2 + hydrogen atom ([H])	423.4
C-H	CSC12CCC1C[CH]C(C(N)=O)C2 + hydrogen atom ([H])	416.8
C-N	CSC12CCC1CCC([C]=O)C2 + amino radical ([NH2])	413.0
C-H	CSC12[CH]C(C(N)=O)CCC1CC2 + hydrogen atom ([H])	408.8
C-H	CSC12CC[C]1CCC(C(N)=O)C2 + hydrogen atom ([H])	407.8
C-H	CSC12CCC1[CH]CC(C(N)=O)C2 + hydrogen atom ([H])	405.0
C-H	[CH2]SC12CCC1CCC(C(N)=O)C2 + hydrogen atom ([H])	390.1
C-H	CSC12CCC1CC[C](C(N)=O)C2 + hydrogen atom ([H])	385.0
C-C	CSC12C[CH]CCC1CC2 + N[C]=O	365.3
C-S	C[S] + NC(=O)C1CCC2CC[C]2C1	313.6
C-S	methyl radical ([CH3]) + NC(=O)C1CCC2CCC2([S])C1	305.9

CSC12CCNCCC1CC2:

bond	radicals formed	enthalpy of homolysis (kJ/mol)
C-H	CSC12C[CH]C1CCNCC2 + hydrogen atom ([H])	418.7
C-H	CSC12[CH]CC1CCNCC2 + hydrogen atom ([H])	414.3
C-H	CSC12CCNC[CH]C1CC2 + hydrogen atom ([H])	411.4
C-H	CSC12[CH]CNCCC1CC2 + hydrogen atom ([H])	404.4
C-H	CSC12CCNCC[C]1CC2 + hydrogen atom ([H])	400.9
N-H	CSC12CC[N]CCC1CC2 + hydrogen atom ([H])	397.5
C-H	[CH2]SC12CCNCCC1CC2 + hydrogen atom ([H])	389.9
C-H	CSC12C[CH]NCCC1CC2 + hydrogen atom ([H])	383.1
C-H	CSC12CCN[CH]CC1CC2 + hydrogen atom ([H])	382.2
C-S	methyl radical ([CH3]) + [S]C12CCNCCC1CC2	305.1
C-S	C[S] + C1C[C]2CCC2CCN1	300.2